## Computed bond strengths (gas phase, 298.15 K, some bonds left out, ±0.02 eV)

### Cc1ccc2nc[nH]c2c1

| bond | radicals formed | bond dissociation enthalpy (eV) |
| --- | --- | --- |
| C-H | [CH2]c1ccc2nc[nH]c2c1 + [H] | 3.856 |
| N-H | Cc1ccc2c(c1)[N]C=N2 + [H] | 4.260 |
| C-C | [CH3] + [c]1ccc2nc[nH]c2c1 | 4.475 |
| C-H | Cc1[c]cc2nc[nH]c2c1 + [H] | 4.889 |
| C-H | Cc1[c]c2[nH]cnc2cc1 + [H] | 4.913 |
| C-H | Cc1c[c]c2nc[nH]c2c1 + [H] | 4.958 |
| C-H | Cc1ccc2n[c][nH]c2c1 + [H] | 5.011 |

### CC(Cl)P(C)C

| bond | radicals formed | bond dissociation enthalpy (eV) |
| --- | --- | --- |
| C-P | C[CH]Cl + C[P]C | 3.044 |
| C-P | C[P]C(C)Cl + [CH3] | 3.261 |
| C-Cl | C[CH]P(C)C + [Cl] | 3.507 |
| C-C | [CH3] + CP(C)[CH]Cl | 3.690 |
| C-H | C[C](Cl)P(C)C + [H] | 4.052 |
| C-H | [CH2]P(C)C(C)Cl + [H] | 4.273 |
| C-H | [CH2]C(Cl)P(C)C + [H] | 4.400 |

### CC(=O)N1CCC(C(C)(C)C)C1

| bond | radicals formed | bond dissociation enthalpy (eV) |
| --- | --- | --- |
| C-C | CC(=O)N1C[CH]CC1 + C[C](C)C | 3.670 |
| C-C | C[C](C)C1CCN(C(C)=O)C1 + [CH3] | 3.757 |
| C-C | [CH3] + CC(C)(C)C1CCN([C]=O)C1 | 3.793 |
| C-H | CC(=O)N1[CH]C(C(C)(C)C)CC1 + [H] | 3.906 |
| C-N | C[C]=O + CC(C)(C)C1CC[N]C1 | 3.940 |
| C-H | CC(=O)N1[CH]CC(C(C)(C)C)C1 + [H] | 3.960 |
| C-H | CC(=O)N1CC[C](C(C)(C)C)C1 + [H] | 4.184 |
| C-H | CC(=O)N1C[CH]C(C(C)(C)C)C1 + [H] | 4.251 |
| C-H | [CH2]C(=O)N1CCC(C(C)(C)C)C1 + [H] | 4.273 |
| C-H | [CH2]C(C)(C)C1CCN(C(C)=O)C1 + [H] | 4.404 |

### COc1ccc(C(C)O[N+](=O)[O-])cc1

| bond | radicals formed | bond dissociation enthalpy (eV) |
| --- | --- | --- |
| N-O | COc1ccc(C(C)[O])cc1 + O=[N+][O-] | 1.861 |
| C-O | [CH3] + CC(O[N+](=O)[O-])c1ccc([O])cc1 | 2.847 |
| C-O | C[CH]c1ccc(OC)cc1 + [O][N+](=O)[O-] | 3.143 |
| C-H | [CH2]Oc1ccc(C(C)O[N+](=O)[O-])cc1 + [H] | 4.244 |
| C-O | C[O] + CC(O[N+](=O)[O-])c1cc[c]cc1 | 4.436 |
| C-H | [CH2]C(O[N+](=O)[O-])c1ccc(OC)cc1 + [H] | 4.480 |
| C-H | COc1[c]cc(C(C)O[N+](=O)[O-])cc1 + [H] | 4.894 |
| C-H | COc1c[c]c(C(C)O[N+](=O)[O-])cc1 + [H] | 4.897 |

### CC(C)CNC(=O)NCC(=O)O

| bond | radicals formed | bond dissociation enthalpy (eV) |
| --- | --- | --- |
| C-C | C[CH]C + [CH2]NC(=O)NCC(=O)O | 3.574 |
| C-H | CC(C)CNC(=O)N[CH]C(=O)O + [H] | 3.579 |
| C-N | CC(C)CNC([NH])=O + [CH2]C(=O)O | 3.744 |
| C-C | [CH2]NC(=O)NCC(C)C + O=[C]O | 3.768 |
| C-C | [CH3] + C[CH]CNC(=O)NCC(=O)O | 3.872 |
| C-N | [CH2]C(C)C + [NH]C(=O)NCC(=O)O | 3.995 |
| C-H | CC(C)[CH]NC(=O)NCC(=O)O + [H] | 4.079 |
| C-N | CC(C)CN[C]=O + [NH]CC(=O)O | 4.086 |
| C-N | CC(C)C[NH] + O=[C]NCC(=O)O | 4.115 |
| C-H | C[C](C)CNC(=O)NCC(=O)O + [H] | 4.220 |
| C-H | [CH2]C(C)CNC(=O)NCC(=O)O + [H] | 4.425 |
| N-H | CC(C)CNC(=O)[N]CC(=O)O + [H] | 4.438 |
| N-H | CC(C)C[N]C(=O)NCC(=O)O + [H] | 4.455 |
| C-O | CC(C)CNC(=O)NC[C]=O + [OH] | 4.762 |
| O-H | CC(C)CNC(=O)NCC([O])=O + [H] | 4.801 |

### CC(=O)NC(Cl)c1ccncc1

| bond | radicals formed | bond dissociation enthalpy (eV) |
| --- | --- | --- |
| C-Cl | CC(=O)N[CH]c1ccncc1 + [Cl] | 2.863 |
| C-N | CC([NH])=O + Cl[CH]c1ccncc1 | 3.582 |
| C-H | CC(=O)N[C](Cl)c1ccncc1 + [H] | 3.754 |
| C-C | [CH3] + O=[C]NC(Cl)c1ccncc1 | 3.901 |
| C-C | CC(=O)N[CH]Cl + [c]1ccncc1 | 4.173 |
| C-N | C[C]=O + [NH]C(Cl)c1ccncc1 | 4.173 |
| C-H | [CH2]C(=O)NC(Cl)c1ccncc1 + [H] | 4.270 |
| C-H | CC(=O)NC(Cl)c1c[c]ncc1 + [H] | 4.669 |
| N-H | CC(=O)[N]C(Cl)c1ccncc1 + [H] | 4.707 |
| C-H | CC(=O)NC(Cl)c1[c]cncc1 + [H] | 4.940 |

### C#Cc1cccc(C(=O)OCCN)c1

| bond | radicals formed | bond dissociation enthalpy (eV) |
| --- | --- | --- |
| C-C | C#Cc1cccc(C(=O)O[CH2])c1 + [CH2]N | 3.582 |
| C-N | C#Cc1cccc(C(=O)OC[CH2])c1 + [NH2] | 3.767 |
| C-H | C#Cc1cccc(C(=O)OC[CH]N)c1 + [H] | 3.851 |
| C-O | C#Cc1cccc(C([O])=O)c1 + [CH2]CN | 3.929 |
| C-H | C#Cc1cccc(C(=O)O[CH]CN)c1 + [H] | 4.245 |
| C-O | C#Cc1cccc([C]=O)c1 + NCC[O] | 4.353 |
| N-H | C#Cc1cccc(C(=O)OCC[NH])c1 + [H] | 4.358 |
| C-C | C#Cc1c[c]ccc1 + NCCO[C]=O | 4.642 |
| C-H | C#Cc1c[c]cc(C(=O)OCCN)c1 + [H] | 4.901 |
| C-H | C#Cc1cc[c]c(C(=O)OCCN)c1 + [H] | 4.930 |
| C-H | C#Cc1[c]ccc(C(=O)OCCN)c1 + [H] | 4.940 |
| C-H | C#Cc1[c]c(C(=O)OCCN)ccc1 + [H] | 4.967 |
| C-H | [C]#Cc1cccc(C(=O)OCCN)c1 + [H] | 5.680 |
| C-C | [C]#C + NCCOC(=O)c1c[c]ccc1 | 6.046 |

### CN(CS)C(=O)CO

| bond | radicals formed | bond dissociation enthalpy (eV) |
| --- | --- | --- |
| C-S | [CH2]N(C)C(=O)CO + [SH] | 2.964 |
| C-H | CN(CS)C(=O)[CH]O + [H] | 3.677 |
| C-C | CN([C]=O)CS + [CH2]O | 3.713 |
| C-N | C[N]C(=O)CO + [CH2]S | 3.740 |
| S-H | CN(C[S])C(=O)CO + [H] | 3.832 |
| C-N | [CH3] + O=C(CO)[N]CS | 3.932 |
| C-O | [CH2]C(=O)N(C)CS + [OH] | 4.027 |
| C-H | [CH2]N(CS)C(=O)CO + [H] | 4.081 |
| C-N | C[N]CS + O=[C]CO | 4.112 |
| C-H | CN([CH]S)C(=O)CO + [H] | 4.137 |
| O-H | CN(CS)C(=O)C[O] + [H] | 4.771 |